Computed vibrations (gas phase, harmonic)

NC[Si](CCl)(CCl)N1CCC[C@@H](C[C@H](Br)c2nnsn2)C1, C11H20BrCl2N5SSi:

Frequencies (harmonic, cm-1): 16, 23, 37, 50, 53, 62, 67, 79, 91, 101, 107, 121, 133, 150, 164, 169, 187, 194, 210, 220, 229, 262, 271, 294, 310, 367, 400, 413, 430, 473, 499, 528, 551, 602, 605, 648, 653, 673, 699, 715, 730, 760, 767, 788, 794, 826, 827, 843, 862, 868, 879, 892, 907, 981, 991, 993, 1021, 1069, 1074, 1090, 1118, 1124, 1134, 1141, 1145, 1161, 1182, 1189, 1197, 1208, 1213, 1215, 1232, 1250, 1261, 1311, 1321, 1336, 1349, 1353, 1363, 1368, 1379, 1390, 1396, 1407, 1433, 1438, 1442, 1481, 1485, 1488, 1495, 1496, 1504, 1510, 1658, 2941, 2968, 2998, 3005, 3027, 3030, 3042, 3051, 3058, 3071, 3072, 3075, 3082, 3100, 3114, 3134, 3141, 3142, 3498, 3584
Zero-point energy: 201.8 kcal/mol
Entropy at 298.15 K (vibrations below 60 cm^-1 counted as 60): 704.9 J/(mol K)
Rotational constants (GHz): 0.288, 0.099, 0.088

NCc1[nH]c(CCl)nc1/C=N/O, C6H9ClN4O:

Frequencies (harmonic, cm-1): 23, 69, 79, 100, 112, 164, 194, 200, 277, 309, 322, 370, 383, 410, 436, 565, 612, 665, 707, 712, 756, 783, 862, 874, 932, 968, 983, 996, 1036, 1062, 1168, 1180, 1199, 1216, 1248, 1286, 1308, 1328, 1411, 1427, 1466, 1479, 1493, 1509, 1573, 1631, 1663, 1678, 3039, 3075, 3099, 3145, 3177, 3509, 3598, 3630, 3846
Zero-point energy: 102.0 kcal/mol
Entropy at 298.15 K (vibrations below 60 cm^-1 counted as 60): 465.5 J/(mol K)
Rotational constants (GHz): 1.398, 0.408, 0.326